## Electron affinities of radicals, computed (gas phase, 298.15 K, machine-learned potential, ±0.5 kcal/mol)

radical: anion, electron affinity (kcal/mol)
[S]c1ncccc1Cl: [S-]c1ncccc1Cl, 65.4